A distorted molecule, calculated positions (nm) and forces (kJ/mol/nm, ±9). Atoms in the order of the SMILES, hydrogens last

C=C/C=C\CO[C@@H](C=C)[S@@](C)=O:

Energy above the relaxed shape: 797.2 kJ/mol

Positions:
C1 0.2412 0.2267 0.2507
C2 0.1709 0.1275 0.2015
C3 0.2315 0.0217 0.1165
C4 0.1731 -0.0954 0.0820
C5 0.0541 -0.1334 0.0864
O6 -0.0392 -0.1187 -0.0514
C7 -0.0526 0.0005 -0.1051
C8 -0.0571 0.0088 -0.2307
C9 -0.0658 -0.0908 -0.3037
S10 -0.1890 0.0856 -0.0166
C11 -0.2898 -0.0372 -0.0529
O12 -0.1676 0.0783 0.1314
H13 0.1785 0.3169 0.3029
H14 0.3361 0.2355 0.2181
H15 0.0554 0.1143 0.2124
H16 0.3448 0.0383 0.0886
H17 0.2496 -0.1514 0.0221
H18 -0.0062 -0.0725 0.1462
H19 0.0439 -0.2210 0.1243
H20 0.0198 0.0686 -0.0681
H21 -0.0741 0.0936 -0.2900
H22 -0.0613 -0.1153 -0.4240
H23 -0.0268 -0.2147 -0.2688
H24 -0.4012 -0.0073 0.0106
H25 -0.2678 -0.1244 -0.0136
H26 -0.3240 -0.0511 -0.1441

Forces:
C1 -4417 2998 1821
C2 -2829 -2403 -1240
C3 1647 1256 781
C4 12932 3617 -3294
C5 -10932 2409 -1651
O6 1896 -4093 2278
C7 1842 2141 11743
C8 -1482 3950 -8475
C9 2352 -11984 -7078
S10 813 3197 620
C11 -7085 2103 3793
O12 380 -86 -553
H13 2063 -2252 -1057
H14 3115 641 -376
H15 2113 528 170
H16 -2251 -412 627
H17 -899 -192 509
H18 -913 992 1001
H19 -1302 -6071 1019
H20 1631 812 559
H21 -61 1930 223
H22 -551 1949 2895
H23 -1610 3771 -188
H24 2971 -726 -1657
H25 1581 -3988 2005
H26 -1001 -88 -4473